Isomers (calculated, isolated molecules, 298.15 K)

**C6H7NO2 (±0.19 kcal/mol)**

| isomer | ΔH relative to the lowest isomer listed (kcal/mol) |
| --- | --- |
| C#CC/C=N\CC(=O)O | 2.2 |
| C#CC/C=N/CC(=O)O | 0.0 |

**C16H20BrFN2O2S2 (±0.3 kcal/mol)**

| isomer | ΔH relative to the lowest isomer listed (kcal/mol) |
| --- | --- |
| O=C(N[C@@H]1SC[C@@H]2COCC[C@@H]2[C@H]1Br)[C@@H]1CCc2csc(F)c2N1 | 0.0 |
| O=C(N[C@@H]1SC[C@@H]2COCC[C@@H]2[C@@H]1Br)[C@H]1CCc2csc(F)c2N1 | 5.7 |
| O=C(N[C@@H]1SC[C@@H]2COCC[C@@H]2[C@H]1Br)[C@H]1CCc2csc(F)c2N1 | 3.3 |
| O=C(N[C@@H]1SC[C@@H]2COCC[C@H]2[C@H]1Br)[C@@H]1CCc2csc(F)c2N1 | 1.1 |

**C10H10ClNO (±0.6 kcal/mol)**

| isomer | ΔH relative to the lowest isomer listed (kcal/mol) |
| --- | --- |
| O=C1N[C@@H](c2ccccc2)[C@@H]1CCl | 18.0 |
| CO/N=C/C=C/c1ccc(Cl)cc1 | 66.6 |
| C=CCC(=O)Nc1cccc(Cl)c1 | 17.1 |
| COc1ccc(/C=C/C=N/Cl)cc1 | 60.7 |
| CC(=O)/C=N/Cc1ccc(Cl)cc1 | 29.1 |
| NCC(=C=O)Cc1ccc(Cl)cc1 | 36.6 |
| O=C1CC[C@@H](c2ccc(Cl)cc2)N1 | 0.0 |
| N#CC[C@@H](Cl)COc1ccccc1 | 27.8 |
| C=CCNC(=O)c1cccc(Cl)c1 | 19.1 |
| NCCC(=C=O)c1ccc(Cl)cc1 | 35.0 |
| C=C[C@@H](O/C=C\Cl)c1ccncc1 | 58.1 |
| N#C[C@@](O)(CCCl)c1ccccc1 | 22.5 |

**C6H11BO4 (±0.2 kcal/mol)**

| isomer | ΔH relative to the lowest isomer listed (kcal/mol) |
| --- | --- |
| CCCOC(=O)/C=C\B(O)O | 0.0 |
| CCCOC(=O)/C=C/B(O)O | 3.7 |

**C10H12N2OS (±0.2 kcal/mol)**

| isomer | ΔH relative to the lowest isomer listed (kcal/mol) |
| --- | --- |
| C[S@@](=O)C[C@@H](C#N)c1ccc(N)cc1 | 0.0 |
| C[S@@](=O)C[C@H](C#N)c1ccc(N)cc1 | 0.6 |

**C13H22N6O3 (±0.9 kcal/mol)**

| isomer | ΔH relative to the lowest isomer listed (kcal/mol) |
| --- | --- |
| NC(=O)[C@@]12CN[C@@H](NO)C[C@H]1CC[C@H](COc1c[nH]nn1)C2 | 38.0 |
| O=C(Nc1nnc(OCNO)[nH]1)N[C@@H]1CC[C@H]2CCC[C@H]2C1 | 12.9 |
| COCCOc1c(N)ncnc1CNC(=O)NC1(N)CCC1 | 0.0 |
| CN[C@@H](O)Cc1nncc(NN)c1C(=O)O[C@H]1CCCNC1 | 30.9 |
| C=Cc1nnnn1[C@@](CO)(/N=N/[C@@H]1CCCCCOC1)OC | 89.8 |